**Conformers of FC(F)[C@@H]1CCc2cccnc2O1 (computed, isolated molecules, atoms numbered as in the SMILES, hydrogens last, ±0.4 kJ/mol)**

conformer  shape              ΔE (kJ/mol)
1          F1-C2-C4-C5 49°    0.0
2          F1-C2-C4-C5 61°    4.8
3          F1-C2-C4-C5 -50°   5.8
4          F1-C2-C4-C5 60°    10.0
5          F1-C2-C4-C5 -170°  12.6